Effects of one substituent, computed (gas phase, 298.15 K, ±0.02 eV):

Bond dissociation enthalpy

| substituent | molecule | product | bond dissociation enthalpy (eV) |
| --- | --- | --- | --- |
| ethynyl | C#CCNC(=O)NCCN | C#CCN[C]=O + [NH]CCN | 4.127 |
| acetamido | CC(=O)NCNC(=O)NCCN | CC(=O)NCN[C]=O + [NH]CCN | 4.192 |
| carboxy | NCCNC(=O)NCC(=O)O | [NH]CCN + O=[C]NCC(=O)O | 4.207 |
| hydroxy | NCCNC(=O)NCO | [NH]CCN + O=[C]NCO | 4.225 |
| cyano | N#CCNC(=O)NCCN | N#CCN[C]=O + [NH]CCN | 4.253 |

Cleavage of the disulfide with hydrogen with [H][H]

| substituent | molecule | product | reaction enthalpy (eV) |
| --- | --- | --- | --- |
| fluoro | O=[N+]([O-])c1ccc(CSSCF)cc1 | FCS + O=[N+]([O-])c1ccc(CS)cc1 | -0.139 |
| H | CSSCc1ccc([N+](=O)[O-])cc1 | CS + O=[N+]([O-])c1ccc(CS)cc1 | -0.110 |
| methylsulfonyl | CS(=O)(=O)CSSCc1ccc([N+](=O)[O-])cc1 | CS(=O)(=O)CS + O=[N+]([O-])c1ccc(CS)cc1 | -0.101 |
| tert-butyl | CC(C)(C)CSSCc1ccc([N+](=O)[O-])cc1 | CC(C)(C)CS + O=[N+]([O-])c1ccc(CS)cc1 | -0.094 |
| 2-thienyl | O=[N+]([O-])c1ccc(CSSCc2cccs2)cc1 | O=[N+]([O-])c1ccc(CS)cc1 + SCc1cccs1 | -0.004 |

Loss of water

| substituent | molecule | product | reaction enthalpy (eV) |
| --- | --- | --- | --- |
| phenoxy | C=CC(O)CC(=O)COc1ccccc1 | C=CC=CC(=O)COc1ccccc1 + O | 0.238 |
| bromo | C=CC(O)CC(=O)CBr | C=CC=CC(=O)CBr + O | 0.254 |
| H | C=CC(O)CC(C)=O | C=CC=CC(C)=O + O | 0.274 |
| benzyl | C=CC(O)CC(=O)CCc1ccccc1 | C=CC=CC(=O)CCc1ccccc1 + O | 0.292 |
| trimethylsilyl | C=CC(O)CC(=O)C[Si](C)(C)C | C=CC=CC(=O)C[Si](C)(C)C + O | 0.306 |